# Calculated bond lengths and angles (gas phase, atoms numbered as in the SMILES, hydrogens last)

## COC(=O)[C@H]1CN[C@H]2CC[C@@H]21

bond: length (Å)
C1-O2: 1.432
O2-C3: 1.344
C3=O4: 1.207
C3-C5: 1.500
C5-C6: 1.599
C6-N7: 1.495
N7-C8: 1.455
C8-C9: 1.544
C9-C10: 1.572
C10-C11: 1.552
C11-C5: 1.521
C11-C8: 1.501
C1-H12: 1.087
C1-H13: 1.084
C1-H14: 1.087
C5-H15: 1.088
C6-H16: 1.088
C6-H17: 1.087
N7-H18: 1.014
C8-H19: 1.096
C9-H20: 1.089
C9-H21: 1.086
C10-H22: 1.089
C10-H23: 1.086
C11-H24: 1.095

angle: value (degrees)
C1-O2-C3: 114.4
O2-C3-O4: 123.2
O2-C3-C5: 112.2
O4-C3-C5: 124.6
C3-C5-C6: 111.9
C3-C5-C11: 113.2
C6-C5-C11: 99.0
C5-C6-N7: 110.1
C6-N7-C8: 99.6
N7-C8-C9: 137.3
N7-C8-C11: 106.3
C9-C8-C11: 88.2
C8-C9-C10: 84.8
C9-C10-C11: 85.4

## Brc1cnc2ccncc2n1

bond: length (Å)
Br1-C2: 1.887
C2:C3: 1.429
C3:N4: 1.304
N4:C5: 1.368
C5:C6: 1.407
C6:C7: 1.372
C7:N8: 1.360
N8:C9: 1.313
C9:C10: 1.415
C10:N11: 1.366
N11:C2: 1.293
C10:C5: 1.405
C3-H12: 1.082
C6-H13: 1.080
C7-H14: 1.081
C9-H15: 1.083

angle: value (degrees)
Br1-C2-C3: 117.5
Br1-C2-N11: 118.7
C3-C2-N11: 123.8
C2-C3-N4: 121.8
C3-N4-C5: 116.1
N4-C5-C6: 120.8
N4-C5-C10: 121.2
C6-C5-C10: 118.0
C5-C6-C7: 118.4
C6-C7-N8: 124.2
C7-N8-C9: 117.7
N8-C9-C10: 123.2
C9-C10-N11: 119.6
C9-C10-C5: 118.6

## CC(=O)N(C(C)=O)[C@]1(C)O[C@@H]2CC[C@@H]21

bond: length (Å)
C1-C2: 1.502
C2=O3: 1.216
C2-N4: 1.401
N4-C5: 1.411
C5-C6: 1.506
C5=O7: 1.210
N4-C8: 1.473
C8-C9: 1.511
C8-O10: 1.443
O10-C11: 1.451
C11-C12: 1.527
C12-C13: 1.554
C13-C14: 1.546
C14-C8: 1.533
C14-C11: 1.547
C1-H15: 1.086
C1-H16: 1.085
C1-H17: 1.086
C6-H18: 1.084
C6-H19: 1.087
C6-H20: 1.086
C9-H21: 1.088
C9-H22: 1.089
C9-H23: 1.088
C11-H24: 1.087
C12-H25: 1.088
C12-H26: 1.087
C13-H27: 1.088
C13-H28: 1.086
C14-H29: 1.082

angle: value (degrees)
C1-C2-O3: 121.2
C1-C2-N4: 120.2
O3-C2-N4: 118.6
C2-N4-C5: 123.2
C2-N4-C8: 114.8
C5-N4-C8: 122.0
N4-C5-C6: 118.5
N4-C5-O7: 121.0
C6-C5-O7: 120.5
N4-C8-C9: 111.9
N4-C8-O10: 110.9
N4-C8-C14: 115.9
C9-C8-O10: 111.3
C9-C8-C14: 113.9

## C[C@H](O)[C@H](O)P(C)C

bond: length (Å)
C1-C2: 1.515
C2-O3: 1.432
C2-C4: 1.523
C4-O5: 1.418
C4-P6: 1.857
P6-C7: 1.836
P6-C8: 1.836
C1-H9: 1.089
C1-H10: 1.089
C1-H11: 1.091
C2-H12: 1.094
O3-H13: 0.959
C4-H14: 1.098
O5-H15: 0.963
C7-H16: 1.088
C7-H17: 1.087
C7-H18: 1.090
C8-H19: 1.089
C8-H20: 1.089
C8-H21: 1.089

angle: value (degrees)
C1-C2-O3: 110.9
C1-C2-C4: 114.5
O3-C2-C4: 104.1
C2-C4-O5: 110.9
C2-C4-P6: 113.5
O5-C4-P6: 111.6
C4-P6-C7: 101.6
C4-P6-C8: 97.5
C7-P6-C8: 98.3

## COC(=O)C[C@H](C)F

bond: length (Å)
C1-O2: 1.433
O2-C3: 1.340
C3=O4: 1.205
C3-C5: 1.504
C5-C6: 1.514
C6-C7: 1.507
C6-F8: 1.398
C1-H9: 1.083
C1-H10: 1.087
C1-H11: 1.087
C5-H12: 1.090
C5-H13: 1.091
C6-H14: 1.089
C7-H15: 1.089
C7-H16: 1.087
C7-H17: 1.088

angle: value (degrees)
C1-O2-C3: 114.4
O2-C3-O4: 123.5
O2-C3-C5: 111.1
O4-C3-C5: 125.4
C3-C5-C6: 112.4
C5-C6-C7: 113.9
C5-C6-F8: 106.7
C7-C6-F8: 108.4

## N#CCc1ccon1

bond: length (Å)
N1#C2: 1.156
C2-C3: 1.463
C3-C4: 1.498
C4:C5: 1.421
C5:C6: 1.352
C6:O7: 1.341
O7:N8: 1.387
N8:C4: 1.308
C3-H9: 1.090
C3-H10: 1.088
C5-H11: 1.074
C6-H12: 1.075

angle: value (degrees)
N1-C2-C3: 178.7
C2-C3-C4: 111.9
C3-C4-C5: 129.2
C3-C4-N8: 118.8
C5-C4-N8: 112.0
C4-C5-C6: 103.0
C5-C6-O7: 110.7
C6-O7-N8: 108.7
O7-N8-C4: 105.7